# Geometry and vibrations, calculated (isolated molecules, Å, at the energy minimum)

## CS(=O)(=O)[C@H]1SC[C@@H](C#N)C[C@]1(C#Cc1nscc1O)C(=O)O, C13H12N2O5S3

35
CS(=O)(=O)[C@H]1SC[C@@H](C#N)C[C@]1(C#Cc1nscc1O)C(=O)O
C 0.9158 2.3742 2.5602
S 0.0996 1.1051 1.6450
O 0.0449 -0.0831 2.4449
O -1.1193 1.6852 1.1498
C 1.1965 0.8159 0.2280
S 2.9128 0.5943 0.7285
C 2.8332 -1.0779 1.4093
C 2.3024 -2.0681 0.3739
C 2.3169 -3.4149 0.9536
N 2.3291 -4.4657 1.4359
C 0.8767 -1.7342 -0.0842
C 0.7256 -0.3314 -0.7054
C -0.6677 -0.1510 -1.1213
C -1.8080 -0.0556 -1.5063
C -3.1834 0.1389 -1.8179
N -3.7019 -0.2989 -2.9585
S -5.2927 0.0703 -2.9926
C -5.3398 0.8363 -1.4781
C -4.0840 0.8041 -0.9301
O -3.7765 1.3210 0.2706
C 1.5610 -0.2518 -1.9989
O 2.0540 -1.1989 -2.5431
O 1.6329 1.0013 -2.4713
H 1.8298 1.9941 3.0003
H 1.1063 3.2213 1.9066
H 0.1924 2.6484 3.3257
H 1.1646 1.7535 -0.3270
H 3.8605 -1.3164 1.6796
H 2.2185 -1.0863 2.3067
H 2.9654 -2.0740 -0.4913
H 0.1943 -1.8079 0.7603
H 0.5679 -2.4561 -0.8369
H -6.2303 1.2677 -1.0544
H -2.8225 1.2819 0.4397
H 2.1248 0.9587 -3.3015

Frequencies (harmonic, cm-1): 17, 26, 40, 56, 76, 80, 105, 111, 120, 127, 160, 168, 187, 192, 208, 232, 254, 263, 269, 288, 330, 342, 357, 373, 378, 395, 439, 458, 478, 484, 504, 507, 523, 531, 556, 579, 586, 594, 616, 644, 712, 724, 754, 760, 763, 776, 795, 817, 834, 856, 872, 884, 902, 949, 975, 982, 1015, 1067, 1082, 1118, 1136, 1166, 1176, 1187, 1207, 1220, 1232, 1272, 1284, 1289, 1305, 1343, 1354, 1362, 1366, 1378, 1405, 1408, 1453, 1461, 1468, 1475, 1488, 1609, 1823, 2292, 2300, 3065, 3077, 3083, 3090, 3099, 3140, 3144, 3164, 3198, 3258, 3668, 3768
Zero-point energy: 643 kJ/mol
Entropy at 298.15 K (vibrations below 60 cm^-1 counted as 60): 653.6 J/(mol K)
Rotational constants (GHz): 0.333, 0.132, 0.118

## CS(=O)(=O)[C@H]1SC[C@@H](C#N)C[C@@]1(C#Cc1nscc1O)C(=O)O, C13H12N2O5S3

35
CS(=O)(=O)[C@H]1SC[C@@H](C#N)C[C@@]1(C#Cc1nscc1O)C(=O)O
C 3.0489 -2.7755 0.4017
S 1.6020 -2.1997 1.2306
O 0.6900 -3.2977 1.3679
O 2.0129 -1.4675 2.3936
C 0.9165 -0.9916 0.0650
S 0.4700 -1.7473 -1.5058
C -1.0718 -2.5673 -1.0416
C -2.0546 -1.5939 -0.3874
C -3.3126 -2.2974 -0.1198
N -4.2947 -2.8719 0.0858
C -1.5109 -1.0002 0.9166
C -0.2477 -0.1600 0.6764
C -0.5251 0.9494 -0.2401
C -0.7429 1.9060 -0.9465
C -0.7649 3.1572 -1.6226
N -1.5909 3.4476 -2.6162
S -1.2924 4.9752 -3.1161
C -0.0402 5.2981 -2.0110
C 0.1450 4.1862 -1.2365
O 1.0570 4.0694 -0.2478
C 0.1708 0.5048 2.0020
O -0.4012 0.3668 3.0407
O 1.2282 1.3237 1.8199
H 2.7679 -3.2671 -0.5236
H 3.4966 -3.4830 1.0967
H 3.7215 -1.9393 0.2315
H 1.7464 -0.3160 -0.1485
H -0.8624 -3.4047 -0.3808
H -1.4754 -2.9430 -1.9804
H -2.2727 -0.7834 -1.0871
H -2.2627 -0.3571 1.3691
H -1.2859 -1.7953 1.6259
H 0.4876 6.2350 -1.9650
H 0.9664 3.1969 0.1575
H 1.4814 1.6424 2.6961

Frequencies (harmonic, cm-1): 17, 25, 29, 43, 60, 82, 102, 117, 118, 138, 149, 176, 182, 191, 208, 224, 241, 260, 277, 299, 314, 342, 358, 368, 393, 398, 409, 447, 462, 470, 490, 504, 513, 522, 535, 545, 577, 594, 611, 662, 713, 725, 745, 754, 768, 777, 791, 829, 835, 855, 870, 882, 894, 971, 976, 981, 1000, 1046, 1085, 1119, 1135, 1160, 1175, 1181, 1202, 1210, 1218, 1270, 1279, 1287, 1308, 1334, 1349, 1356, 1366, 1377, 1400, 1426, 1455, 1466, 1471, 1475, 1493, 1613, 1841, 2291, 2293, 3054, 3063, 3080, 3084, 3084, 3138, 3145, 3166, 3188, 3258, 3734, 3766
Zero-point energy: 642 kJ/mol
Entropy at 298.15 K (vibrations below 60 cm^-1 counted as 60): 657.4 J/(mol K)
Rotational constants (GHz): 0.322, 0.131, 0.114

## C[C@H](CO)[C@H]1C[C@H](/C=N\O)COC[C@@H]1C(=O)O, C11H19NO5

36
C[C@H](CO)[C@H]1C[C@H](/C=N\O)COC[C@@H]1C(=O)O
C 0.9208 0.8908 -2.5732
C -0.2395 0.0803 -2.0050
C -1.5685 0.5990 -2.5599
O -1.7625 1.9901 -2.3944
C -0.2041 -0.0624 -0.4672
C 1.0300 -0.8808 -0.0685
C 1.0838 -1.4016 1.3791
C -0.2069 -2.0392 1.8070
N -0.6268 -3.1932 1.4596
O 0.2770 -3.8180 0.5843
C 1.5344 -0.3494 2.3779
O 0.6858 0.7885 2.4511
C 0.7260 1.6365 1.3017
C -0.3453 1.3125 0.2671
C -1.7504 1.4197 0.8472
O -2.7040 1.7710 0.1936
O -1.9142 1.0617 2.1224
H 1.8876 0.4707 -2.2997
H 0.8624 0.9057 -3.6614
H 0.8820 1.9275 -2.2419
H -0.1553 -0.9434 -2.3874
H -1.5783 0.4055 -3.6341
H -2.3975 0.0401 -2.1152
H -2.2390 2.1076 -1.5608
H -1.0748 -0.6717 -0.2034
H 1.0537 -1.7512 -0.7239
H 1.9480 -0.3219 -0.2624
H 1.8461 -2.1856 1.3979
H -0.8867 -1.5201 2.4722
H -0.1386 -4.6711 0.4417
H 2.5455 -0.0166 2.1246
H 1.5521 -0.7615 3.3858
H 0.5677 2.6479 1.6760
H 1.7185 1.5966 0.8500
H -0.2855 2.1013 -0.4827
H -1.0432 0.8346 2.5021

Frequencies (harmonic, cm-1): 21, 42, 77, 91, 117, 135, 166, 187, 197, 207, 225, 235, 268, 289, 299, 314, 320, 347, 378, 422, 444, 478, 498, 568, 620, 659, 675, 689, 700, 739, 755, 807, 836, 855, 860, 893, 896, 908, 928, 942, 958, 973, 998, 1021, 1026, 1071, 1081, 1099, 1131, 1149, 1155, 1176, 1193, 1236, 1256, 1267, 1287, 1290, 1305, 1320, 1332, 1334, 1345, 1356, 1364, 1368, 1390, 1400, 1406, 1412, 1419, 1426, 1431, 1455, 1464, 1491, 1497, 1501, 1508, 1512, 1519, 1704, 1800, 3004, 3015, 3021, 3022, 3039, 3044, 3046, 3052, 3070, 3088, 3097, 3101, 3105, 3114, 3124, 3173, 3503, 3679, 3842
Zero-point energy: 811 kJ/mol
Entropy at 298.15 K (vibrations below 60 cm^-1 counted as 60): 537.8 J/(mol K)
Rotational constants (GHz): 0.592, 0.380, 0.320

## C[C@H](CO)[C@H]1C[C@@H](/C=N/O)COC[C@@H]1C(=O)O, C11H19NO5

36
C[C@H](CO)[C@H]1C[C@@H](/C=N/O)COC[C@@H]1C(=O)O
C 2.4575 1.2984 0.3778
C 1.9249 -0.0362 0.8884
C 2.9899 -1.1134 0.6855
O 2.5952 -2.3835 1.1523
C 0.5619 -0.4310 0.2894
C -0.5166 0.5492 0.7535
C -1.9410 0.1881 0.3336
C -2.9872 0.7558 1.2475
N -2.6863 1.6239 2.1272
O -3.8280 2.0283 2.8291
C -2.2889 0.6795 -1.0721
O -1.5668 0.0421 -2.1127
C -0.1647 0.3042 -2.1239
C 0.6477 -0.6494 -1.2535
C 0.3953 -2.1241 -1.5503
O 1.2098 -2.9716 -1.2733
O -0.7745 -2.4645 -2.0900
H 1.7953 2.1267 0.6235
H 3.4283 1.5126 0.8249
H 2.5992 1.2878 -0.7052
H 1.7658 0.0437 1.9680
H 3.8794 -0.8219 1.2462
H 3.2817 -1.1658 -0.3695
H 2.1721 -2.8331 0.4110
H 0.3155 -1.3944 0.7425
H -0.3006 1.5691 0.4282
H -0.4730 0.5752 1.8422
H -2.0619 -0.9015 0.3446
H -4.0224 0.4415 1.1258
H -3.4726 2.6505 3.4673
H -3.3373 0.4856 -1.2946
H -2.1192 1.7601 -1.1253
H 0.0201 1.3398 -1.8304
H 0.1384 0.1878 -3.1639
H 1.6861 -0.4975 -1.5537
H -1.3228 -1.6617 -2.1896

Frequencies (harmonic, cm-1): 26, 52, 68, 77, 118, 123, 159, 166, 191, 196, 214, 231, 259, 266, 297, 310, 358, 366, 387, 407, 430, 440, 460, 501, 523, 548, 586, 632, 689, 731, 753, 825, 849, 873, 876, 910, 914, 932, 940, 958, 962, 976, 1025, 1040, 1068, 1081, 1101, 1103, 1124, 1157, 1159, 1169, 1192, 1231, 1253, 1267, 1283, 1291, 1298, 1305, 1317, 1325, 1343, 1353, 1371, 1374, 1392, 1413, 1416, 1419, 1429, 1430, 1438, 1441, 1456, 1493, 1499, 1504, 1509, 1514, 1517, 1701, 1800, 3003, 3006, 3019, 3027, 3032, 3039, 3043, 3052, 3067, 3071, 3096, 3099, 3101, 3103, 3109, 3120, 3493, 3743, 3843
Zero-point energy: 809 kJ/mol
Entropy at 298.15 K (vibrations below 60 cm^-1 counted as 60): 548.7 J/(mol K)
Rotational constants (GHz): 0.612, 0.314, 0.253

## C[C@H](CO)[C@@H]1C[C@H](/C=N\O)COC[C@H]1C(=O)O, C11H19NO5

36
C[C@H](CO)[C@@H]1C[C@H](/C=N\O)COC[C@H]1C(=O)O
C 1.8688 -2.0248 1.0524
C 0.3750 -1.7342 1.1515
C -0.4319 -2.9216 0.6439
O -1.8301 -2.7405 0.7785
C -0.0592 -0.4246 0.4578
C 0.6401 -0.2318 -0.8910
C -0.0161 0.8446 -1.7593
C 0.1674 0.5579 -3.2196
N -0.5757 0.9558 -4.1774
O -1.6442 1.7348 -3.6992
C 0.5572 2.2404 -1.4686
O 0.8906 2.4404 -0.1092
C -0.1441 2.1394 0.7989
C 0.0837 0.7532 1.4225
C -0.8859 0.5992 2.5736
O -1.8405 -0.1383 2.6101
O -0.5852 1.4235 3.5951
H 2.1274 -2.8846 1.6694
H 2.4651 -1.1788 1.3949
H 2.1667 -2.2500 0.0285
H 0.1331 -1.6436 2.2151
H -0.2388 -3.0908 -0.4183
H -0.1112 -3.8204 1.1808
H -1.9906 -2.1556 1.5260
H -1.1264 -0.5208 0.2428
H 1.7000 -0.0033 -0.7584
H 0.5827 -1.1845 -1.4231
H -1.0905 0.8525 -1.5680
H 1.0152 -0.0344 -3.5452
H -2.1354 1.9169 -4.5031
H -0.1483 3.0018 -1.8110
H 1.4946 2.3736 -2.0077
H -0.1152 2.8932 1.5841
H -1.1247 2.1884 0.3149
H 1.0902 0.7831 1.8496
H -1.2634 1.2837 4.2685

Frequencies (harmonic, cm-1): 37, 41, 48, 68, 95, 113, 141, 149, 159, 199, 206, 234, 250, 253, 303, 309, 327, 355, 361, 400, 416, 439, 452, 479, 534, 543, 567, 578, 604, 663, 732, 741, 830, 854, 877, 902, 906, 924, 935, 963, 967, 995, 1036, 1059, 1069, 1091, 1115, 1129, 1134, 1149, 1164, 1172, 1184, 1201, 1242, 1256, 1269, 1278, 1289, 1313, 1324, 1334, 1345, 1352, 1362, 1370, 1381, 1394, 1399, 1401, 1407, 1419, 1422, 1440, 1446, 1487, 1505, 1511, 1515, 1519, 1528, 1703, 1793, 3006, 3019, 3021, 3029, 3032, 3037, 3042, 3055, 3058, 3061, 3082, 3098, 3103, 3110, 3114, 3163, 3763, 3787, 3846
Zero-point energy: 807 kJ/mol
Entropy at 298.15 K (vibrations below 60 cm^-1 counted as 60): 560.9 J/(mol K)
Rotational constants (GHz): 0.579, 0.321, 0.262

## C[C@H](CO)[C@@H]1C[C@H](/C=N\O)COC[C@@H]1C(=O)O, C11H19NO5

36
C[C@H](CO)[C@@H]1C[C@H](/C=N\O)COC[C@@H]1C(=O)O
C -1.6444 -1.8340 2.2185
C -1.3323 -0.4060 1.7846
C -2.6315 0.3736 1.5646
O -3.5956 -0.3374 0.8180
C -0.2900 -0.3832 0.6463
C 0.3920 0.9802 0.5062
C 1.8070 0.9619 -0.1245
C 1.9794 2.1015 -1.0907
N 3.0780 2.6753 -1.3956
O 4.1630 2.0952 -0.7151
C 2.2568 -0.3540 -0.7722
O 1.4241 -0.8168 -1.8354
C 0.3581 -1.6772 -1.4374
C -0.7722 -0.9404 -0.7238
C -1.3895 0.1299 -1.6257
O -2.5407 0.4854 -1.5434
O -0.5961 0.6891 -2.5406
H -2.1387 -2.3929 1.4261
H -0.7336 -2.3606 2.5063
H -2.3218 -1.8328 3.0718
H -0.8307 0.0890 2.6238
H -2.4264 1.3471 1.1086
H -3.0721 0.5613 2.5451
H -3.4476 -0.1143 -0.1110
H 0.4715 -1.0930 0.9867
H 0.4749 1.4244 1.4985
H -0.2525 1.6564 -0.0606
H 2.5427 1.1167 0.6680
H 1.1175 2.5142 -1.6014
H 4.8943 2.6482 -0.9981
H 2.3382 -1.1413 -0.0197
H 3.2403 -0.1969 -1.2082
H 0.7470 -2.4655 -0.7882
H 0.0007 -2.1328 -2.3599
H -1.5680 -1.6643 -0.5400
H 0.2985 0.2940 -2.4814

Frequencies (harmonic, cm-1): 41, 46, 66, 93, 129, 139, 160, 180, 206, 214, 224, 241, 263, 292, 313, 324, 345, 367, 386, 421, 456, 472, 520, 539, 574, 657, 670, 680, 700, 736, 775, 813, 835, 852, 878, 903, 912, 920, 930, 940, 957, 969, 1007, 1021, 1043, 1067, 1095, 1109, 1115, 1145, 1157, 1166, 1195, 1225, 1255, 1264, 1286, 1290, 1302, 1312, 1320, 1321, 1342, 1351, 1361, 1373, 1396, 1397, 1404, 1408, 1417, 1425, 1429, 1454, 1466, 1494, 1504, 1508, 1511, 1514, 1518, 1700, 1801, 3002, 3008, 3019, 3035, 3038, 3040, 3043, 3052, 3071, 3077, 3085, 3107, 3110, 3126, 3128, 3175, 3441, 3687, 3844
Zero-point energy: 812 kJ/mol
Entropy at 298.15 K (vibrations below 60 cm^-1 counted as 60): 536.7 J/(mol K)
Rotational constants (GHz): 0.786, 0.303, 0.284